**Electron affinities of radicals, computed (isolated molecules, 298.15 K, ±2 kJ/mol)**

radical	anion	electron affinity (kJ/mol)
CS(=O)[CH]Bc1ccc([N+](=O)[O-])cc1	CS(=O)[CH-]Bc1ccc([N+](=O)[O-])cc1	322